**Computed proton affinities of NC1CCC(Cl)C1 (gas phase, 298.15 K, ±1.8 kJ/mol)**

{"ion_formed": "[NH3+]C1CCC(Cl)C1", "atom": "N", "proton_affinity_kj_per_mol": 936.6}